## Calculated conformers (gas phase, atoms numbered as in the SMILES, hydrogens last, ±0.4 kJ/mol)

### CSCC(C)(C)c1ccsc1

conformer: shape | energy above the lowest (kJ/mol)
1: C1-S2-C3-C4 88°; S2-C3-C4-C5 178°; C3-C4-C7-C8 -68° | 0.00
2: C1-S2-C3-C4 -91°; S2-C3-C4-C5 -65°; C3-C4-C7-C8 -91° | 2.40
3: C1-S2-C3-C4 95°; S2-C3-C4-C5 62°; C3-C4-C7-C8 -63° | 5.92
4: C1-S2-C3-C4 -177°; S2-C3-C4-C5 -177°; C3-C4-C7-C8 -57° | 6.60
5: C1-S2-C3-C4 -99°; S2-C3-C4-C5 179°; C3-C4-C7-C8 -59° | 7.48

### CC(=O)N[C@H]1C(=O)N[C@H]1C(C)=O

1: C1-C2-N4-C5 -175°; C2-N4-C5-C6 170°; N8-C9-C10-C11 -173° | 0.00
2: C1-C2-N4-C5 -169°; C2-N4-C5-C6 167°; N8-C9-C10-C11 -174° | 0.03
3: C1-C2-N4-C5 -172°; C2-N4-C5-C6 168°; N8-C9-C10-C11 -173° | 0.33
4: C1-C2-N4-C5 -177°; C2-N4-C5-C6 -46°; N8-C9-C10-C11 -18° | 6.23

### CN(C)[C@H]1C[C@H]1c1ccco1

1: C1-N2-C4-C5 -151°; C5-C6-C7-C8 16° | 0.00
2: C1-N2-C4-C5 -154°; C5-C6-C7-C8 -179° | 1.69
3: C1-N2-C4-C5 -157°; C5-C6-C7-C8 -35° | 17.05
4: C1-N2-C4-C5 -24°; C5-C6-C7-C8 161° | 19.22
5: C1-N2-C4-C5 80°; C5-C6-C7-C8 -27° | 23.12

### N#C[C@H]1CC(=O)N(Cc2ccccc2)C1

1: C5-N7-C8-C9 93°; N7-C8-C9-C10 -76° | 0.00
2: C5-N7-C8-C9 -119°; N7-C8-C9-C10 -117° | 0.93
3: C5-N7-C8-C9 -94°; N7-C8-C9-C10 -103° | 1.92
4: C5-N7-C8-C9 127°; N7-C8-C9-C10 -45° | 2.16

### O=C(O)CC(=O)CC(=O)c1ccc(Cl)cc1

1: O1-C2-O3-H17 0°; O1-C2-C4-C5 -9°; C2-C4-C5-O6 -108°; C4-C5-C7-C8 76°; C5-C7-C8-O9 -88° | 0.00
2: O1-C2-O3-H17 0°; O1-C2-C4-C5 -1°; C2-C4-C5-O6 -144°; C4-C5-C7-C8 44°; C5-C7-C8-O9 10° | 0.13
3: O1-C2-O3-H17 1°; O1-C2-C4-C5 -1°; C2-C4-C5-O6 -110°; C4-C5-C7-C8 -176°; C5-C7-C8-O9 -107° | 1.36
4: O1-C2-O3-H17 1°; O1-C2-C4-C5 3°; C2-C4-C5-O6 92°; C4-C5-C7-C8 53°; C5-C7-C8-O9 -87° | 2.10

### NCS(=O)(=O)NCO

1: H9-N1-C2-S3 58°; N1-C2-S3-O4 179°; C2-S3-N6-C7 98°; S3-N6-C7-O8 71°; N6-C7-O8-H16 -66°; hydrogen bond O8-H···O4 2.18 Å | 0.00
2: H9-N1-C2-S3 -57°; N1-C2-S3-O4 53°; C2-S3-N6-C7 113°; S3-N6-C7-O8 68°; N6-C7-O8-H16 -70°; hydrogen bond O8-H···O4 2.26 Å | 2.49
3: H9-N1-C2-S3 -75°; N1-C2-S3-O4 50°; C2-S3-N6-C7 99°; S3-N6-C7-O8 72°; N6-C7-O8-H16 -68°; hydrogen bond O8-H···O4 2.24 Å | 8.34
4: H9-N1-C2-S3 69°; N1-C2-S3-O4 56°; C2-S3-N6-C7 -64°; S3-N6-C7-O8 80°; N6-C7-O8-H16 177° | 10.36
5: H9-N1-C2-S3 61°; N1-C2-S3-O4 -67°; C2-S3-N6-C7 73°; S3-N6-C7-O8 -77°; N6-C7-O8-H16 179° | 14.46